**Bond strengths, computed (gas phase, 298.15 K, some bonds left out, ±0.02 eV)**

FC(F)CNc1ncsn1:

bond: radicals formed | bond dissociation enthalpy (eV)
- C-F: fluorine atom, [F] + F[CH]CNc1ncsn1 | 5.271
- C-H: FC(F)CNc1n[c]sn1 + hydrogen atom, [H] | 4.897
- C-N: [NH]CC(F)F + [c]1ncsn1 | 4.773
- C-H: F[C](F)CNc1ncsn1 + hydrogen atom, [H] | 4.466
- N-H: FC(F)C[N]c1ncsn1 + hydrogen atom, [H] | 4.201
- C-H: FC(F)[CH]Nc1ncsn1 + hydrogen atom, [H] | 4.023
- C-C: F[CH]F + [CH2]Nc1ncsn1 | 3.804
- C-N: [CH2]C(F)F + [NH]c1ncsn1 | 3.627

O=C(Oc1cncnc1)C1CCNC1:

- C-H: O=C(Oc1cn[c]nc1)C1CCNC1 + hydrogen atom, [H] | 4.763
- C-H: O=C(Oc1[c]ncnc1)C1CCNC1 + hydrogen atom, [H] | 4.660
- C-O: [O]C(=O)C1CCNC1 + [c]1cncnc1 | 4.304
- C-H: O=C(Oc1cncnc1)C1[CH]CNC1 + hydrogen atom, [H] | 4.291
- N-H: O=C(Oc1cncnc1)C1CC[N]C1 + hydrogen atom, [H] | 3.997
- C-H: O=C(Oc1cncnc1)C1C[CH]NC1 + hydrogen atom, [H] | 3.974
- C-H: O=C(Oc1cncnc1)[C]1CCNC1 + hydrogen atom, [H] | 3.879
- C-H: O=C(Oc1cncnc1)C1[CH]NCC1 + hydrogen atom, [H] | 3.878
- C-O: O=[C]C1CCNC1 + [O]c1cncnc1 | 3.377

BrCC=C=CC1CO1:

- C-H: BrCC=C=CC1[CH]O1 + hydrogen atom, [H] | 4.497
- C-H: BrCC=C=C[C]1CO1 + hydrogen atom, [H] | 4.203
- C-H: BrCC=C=[C]C1CO1 + hydrogen atom, [H] | 3.861
- C-H: BrC[C]=C=CC1CO1 + hydrogen atom, [H] | 3.841
- C-H: Br[CH]C=C=CC1CO1 + hydrogen atom, [H] | 3.826
- C-C: [CH]=C=CCBr + [CH]1CO1 | 3.691
- C-C: [CH2]Br + [CH]=C=CC1CO1 | 3.385
- C-Br: bromine atom, [Br] + [CH2]C=C=CC1CO1 | 2.505